**Bonds broken and formed (calculated, isolated molecules, 298.15 K, bond dissociation enthalpies in kJ/mol, from a machine-learned potential, ±2 kJ/mol)**

Oc1ccnc(S)n1 + chloromethane, CCl -> methanethiol, CS + Oc1ccnc(Cl)n1: ΔH 13 kJ/mol
  broken: S-C in Oc1ccnc(S)n1 366, C-Cl in chloromethane, CCl 350
  formed: S-C in methanethiol, CS 311, C-Cl in Oc1ccnc(Cl)n1 392